**Calculated conformers (gas phase, atoms numbered as in the SMILES, hydrogens last, ±0.4 kJ/mol)**

NC(=O)CC(=O)/N=C/B(O)O:

| conformer | shape | ΔE (kJ/mol) |
| --- | --- | --- |
| 1 | H12-N1-C2-O3 7°; N1-C2-C4-C5 31°; C2-C4-C5-O6 -30°; C4-C5-N7-C8 115°; N7-C8-B9-O10 0°; hydrogen bond N1-H···O6 1.99 Å | 0.0 |
| 2 | H12-N1-C2-O3 -9°; N1-C2-C4-C5 -68°; C2-C4-C5-O6 -122°; C4-C5-N7-C8 -144°; N7-C8-B9-O10 -175° | 11.8 |
| 3 | H12-N1-C2-O3 7°; N1-C2-C4-C5 31°; C2-C4-C5-O6 -32°; C4-C5-N7-C8 119°; N7-C8-B9-O10 1°; hydrogen bond N1-H···O6 2.00 Å | 12.7 |
| 4 | H12-N1-C2-O3 180°; N1-C2-C4-C5 -41°; C2-C4-C5-O6 -107°; C4-C5-N7-C8 135°; N7-C8-B9-O10 0°; hydrogen bond N1-H···N7 2.11 Å | 27.3 |
| 5 | H12-N1-C2-O3 -10°; N1-C2-C4-C5 -65°; C2-C4-C5-O6 -135°; C4-C5-N7-C8 -144°; N7-C8-B9-O10 -15°; hydrogen bond N1-H···N7 2.19 Å | 31.7 |

NC(=O)CC(=O)/N=C\B(O)O:

| conformer | shape | ΔE (kJ/mol) |
| --- | --- | --- |
| 1 | H12-N1-C2-O3 166°; N1-C2-C4-C5 41°; C2-C4-C5-O6 -35°; C4-C5-N7-C8 -122°; N7-C8-B9-O10 -31°; hydrogen bond N1-H···O6 2.03 Å; hydrogen bond O10-H···O6 1.94 Å | 0.0 |
| 2 | H12-N1-C2-O3 169°; N1-C2-C4-C5 41°; C2-C4-C5-O6 -49°; C4-C5-N7-C8 118°; N7-C8-B9-O10 30°; hydrogen bond N1-H···O6 2.05 Å; hydrogen bond O10-H···O6 1.94 Å | 0.6 |
| 3 | H12-N1-C2-O3 -176°; N1-C2-C4-C5 -49°; C2-C4-C5-O6 -114°; C4-C5-N7-C8 169°; N7-C8-B9-O10 104°; hydrogen bond N1-H···N7 2.11 Å | 22.7 |
| 4 | H12-N1-C2-O3 -1°; N1-C2-C4-C5 -44°; C2-C4-C5-O6 -115°; C4-C5-N7-C8 164°; N7-C8-B9-O10 -86°; hydrogen bond N1-H···N7 2.09 Å | 22.8 |

NC(=O)CC(=O)/N=C/OC(F)(F)F:

| conformer | shape | ΔE (kJ/mol) |
| --- | --- | --- |
| 1 | H14-N1-C2-O3 -170°; N1-C2-C4-C5 -24°; C2-C4-C5-O6 18°; C4-C5-N7-C8 141°; N7-C8-O9-C10 -2°; hydrogen bond N1-H···O6 1.99 Å | 0.0 |
| 2 | H14-N1-C2-O3 176°; N1-C2-C4-C5 -175°; C2-C4-C5-O6 -107°; C4-C5-N7-C8 -111°; N7-C8-O9-C10 1° | 1.2 |
| 3 | H14-N1-C2-O3 4°; N1-C2-C4-C5 -171°; C2-C4-C5-O6 -110°; C4-C5-N7-C8 -114°; N7-C8-O9-C10 0° | 1.2 |

NC(=O)CC(=O)/N=C\OC(F)(F)F:

| conformer | shape | ΔE (kJ/mol) |
| --- | --- | --- |
| 1 | H14-N1-C2-O3 -7°; N1-C2-C4-C5 -27°; C2-C4-C5-O6 22°; C4-C5-N7-C8 96°; N7-C8-O9-C10 -180°; hydrogen bond N1-H···O6 1.98 Å | 0.0 |
| 2 | H14-N1-C2-O3 -5°; N1-C2-C4-C5 -18°; C2-C4-C5-O6 13°; C4-C5-N7-C8 -94°; N7-C8-O9-C10 -180°; hydrogen bond N1-H···O6 1.97 Å | 0.2 |
| 3 | H14-N1-C2-O3 -169°; N1-C2-C4-C5 -28°; C2-C4-C5-O6 24°; C4-C5-N7-C8 -96°; N7-C8-O9-C10 180°; hydrogen bond N1-H···O6 1.98 Å | 0.3 |

NC(=O)CC(=O)/N=C/[SiH3]:

| conformer | shape | ΔE (kJ/mol) |
| --- | --- | --- |
| 1 | H10-N1-C2-O3 -167°; N1-C2-C4-C5 -31°; C2-C4-C5-O6 26°; C4-C5-N7-C8 129°; hydrogen bond N1-H···O6 1.99 Å | 0.0 |
| 2 | H10-N1-C2-O3 -1°; N1-C2-C4-C5 -44°; C2-C4-C5-O6 -106°; C4-C5-N7-C8 141°; hydrogen bond N1-H···N7 2.14 Å | 3.9 |
| 3 | H10-N1-C2-O3 178°; N1-C2-C4-C5 -162°; C2-C4-C5-O6 -117°; C4-C5-N7-C8 -117° | 6.8 |
| 4 | H10-N1-C2-O3 -2°; N1-C2-C4-C5 159°; C2-C4-C5-O6 120°; C4-C5-N7-C8 117° | 6.8 |

NC(=O)CC(=O)/N=C\[SiH3]:

| conformer | shape | ΔE (kJ/mol) |
| --- | --- | --- |
| 1 | H10-N1-C2-O3 168°; N1-C2-C4-C5 34°; C2-C4-C5-O6 -31°; C4-C5-N7-C8 -132°; hydrogen bond N1-H···O6 2.00 Å | 0.0 |
| 2 | H10-N1-C2-O3 -168°; N1-C2-C4-C5 -30°; C2-C4-C5-O6 24°; C4-C5-N7-C8 137°; hydrogen bond N1-H···O6 1.99 Å | 0.0 |
| 3 | H10-N1-C2-O3 -6°; N1-C2-C4-C5 -25°; C2-C4-C5-O6 29°; C4-C5-N7-C8 -122°; hydrogen bond N1-H···O6 1.98 Å | 1.3 |
| 4 | H10-N1-C2-O3 -179°; N1-C2-C4-C5 -160°; C2-C4-C5-O6 -124°; C4-C5-N7-C8 -113° | 3.1 |